Reaction enthalpies from bond strengths, calculated (isolated molecules, 298.15 K, bond dissociation enthalpies in kJ/mol, from a machine-learned potential, ±2 kJ/mol)

CC(=O)OC1COC(C(=O)N=[N+]=[N-])C1 + C → CC(=O)N=[N+]=[N-] + CC(=O)OC1CCOC1
Broken: C-C in CC(=O)OC1COC(C(=O)N=[N+]=[N-])C1 350.0, C-H in C 438.0
Formed: C-C in CC(=O)N=[N+]=[N-] 380.0, C-H in CC(=O)OC1CCOC1 393.9
ΔH = 788.0 - 773.9 = 14.1 kJ/mol

C=CC(C)CNC(C)=O + ClCl → Cl + C=CC(C)(Cl)CNC(C)=O
Broken: H-C in C=CC(C)CNC(C)=O 353.5, Cl-Cl in ClCl 242.0
Formed: H-Cl in Cl 431.1, C-Cl in C=CC(C)(Cl)CNC(C)=O 301.0
ΔH = 595.5 - 732.1 = -136.6 kJ/mol